Isomers, calculated (gas phase, 298.15 K)

**C12H12O3 (±0.011 eV)**

| isomer | ΔH relative to the lowest isomer listed (eV) |
| --- | --- |
| COc1ccc(CC(=O)/C=C/C=O)cc1 | 0.000 |
| COc1ccc(CC(=O)/C=C\C=O)cc1 | 0.118 |

**C9H18N2O (±0.01 eV)**

| isomer | ΔH relative to the lowest isomer listed (eV) |
| --- | --- |
| CO[C@H]1CN[C@H]2CCNCC[C@@H]21 | 0.000 |
| CO[C@H]1CN[C@@H]2CCNCC[C@@H]21 | 0.037 |
| CO[C@H]1CN[C@@H]2CCNCC[C@H]21 | 0.078 |
| CO[C@H]1CN[C@H]2CCNCC[C@H]21 | 0.117 |

**C6H13O2PS (±0.02 eV)**

| isomer | ΔH relative to the lowest isomer listed (eV) |
| --- | --- |
| CP(C)[C@H](O)CC(=O)CS | 0.000 |
| CP(C)/C=C\CS(C)(=O)=O | 0.511 |
| CP(C)/C=C/[C@H](O)[S@@](C)=O | 1.031 |

**C6H12ClOP (±0.018 eV)**

| isomer | ΔH relative to the lowest isomer listed (eV) |
| --- | --- |
| CC(=O)[C@H](Cl)CP(C)C | 0.000 |
| CP(C)C[C@H](C=O)CCl | 0.293 |
| CP(C)/C=C/OCCCl | 0.909 |

**C9H16ClNOS (±0.01 eV)**

| isomer | ΔH relative to the lowest isomer listed (eV) |
| --- | --- |
| CS[C@H]1CC[C@H](NC(C)=O)[C@H](Cl)C1 | 0.000 |
| CS[C@H]1CC[C@H](NC(C)=O)[C@@H](Cl)C1 | 0.059 |
| CS[C@H]1CC[C@@H](NC(C)=O)[C@H](Cl)C1 | 0.060 |
| CS[C@H]1CC[C@@H](NC(C)=O)[C@@H](Cl)C1 | 0.113 |

**C12H25F2NOSi (±0.012 eV)**

| isomer | ΔH relative to the lowest isomer listed (eV) |
| --- | --- |
| C[Si](C)(CC(F)F)[C@H]1CCCC[C@@H](CN)OC1 | 0.000 |
| C[Si](C)(CC(F)F)[C@H]1CCCC[C@H](CN)OC1 | 0.054 |